Enthalpies of isomers of C11H16O (computed, isolated molecules, 298.15 K, ±0.2 kcal/mol)

isomer: ΔH relative to the lowest isomer listed (kcal/mol)
- CC(=O)[C@H]1C=CCC[C@H]1C1CC1: 1.0
- CC(=O)[C@H]1C=CCC[C@@H]1C1CC1: 0.0